## Geometry and vibrations of CC(=O)[C@@H]1C(=O)NC(=O)[C@H]1P(C)C, C8H12NO3P, calculated (isolated molecules, Å, at the energy minimum)

Frequencies (harmonic, cm-1): 31, 52, 60, 118, 139, 147, 152, 176, 198, 209, 233, 240, 290, 326, 340, 409, 511, 545, 584, 614, 639, 650, 682, 688, 725, 732, 805, 830, 857, 890, 909, 928, 964, 974, 980, 1055, 1098, 1151, 1195, 1203, 1220, 1272, 1320, 1331, 1335, 1358, 1377, 1401, 1464, 1469, 1476, 1481, 1484, 1484, 1781, 1790, 1829, 3026, 3038, 3044, 3059, 3095, 3115, 3119, 3122, 3126, 3140, 3169, 3620
Zero-point energy: 122.8 kcal/mol
Entropy at 298.15 K (vibrations below 60 cm^-1 counted as 60): 497.8 J/(mol K)
Rotational constants (GHz): 1.055, 0.530, 0.482

25
CC(=O)[C@@H]1C(=O)NC(=O)[C@H]1P(C)C
C 0.388 1.153 3.430
C 0.971 0.868 2.079
O 2.119 1.097 1.784
C 0.009 0.247 1.056
C -0.185 -1.228 1.406
O -0.703 -1.684 2.394
N 0.365 -1.958 0.378
C 0.878 -1.196 -0.667
O 1.439 -1.660 -1.627
C 0.550 0.248 -0.373
P -0.694 0.981 -1.555
C -1.845 -0.439 -1.749
C 0.219 0.859 -3.137
H -0.353 1.948 3.333
H 1.171 1.463 4.115
H -0.131 0.270 3.801
H -0.960 0.740 1.159
H 0.415 -2.964 0.391
H 1.462 0.840 -0.448
H -1.344 -1.341 -2.104
H -2.610 -0.157 -2.472
H -2.349 -0.651 -0.805
H 0.609 -0.142 -3.312
H 1.043 1.571 -3.135
H -0.463 1.135 -3.942